## Reaction enthalpies from bond strengths, computed (gas phase, 298.15 K, bond dissociation enthalpies in kcal/mol, machine-learned potential, ±0.5 kcal/mol)

O=C(CCO)CC1CC1 + CCl -> CCO + O=C(CCl)CC1CC1; broken C-C in O=C(CCO)CC1CC1 83.4, C-Cl in CCl 83.6; formed C-C in CCO 87.0, C-Cl in O=C(CCl)CC1CC1 76.3; ΔH 167.0 - 163.3 = 3.7 kcal/mol